Deprotonation enthalpies (calculated, gas phase, 298.15 K, machine-learned potential, ±2 kJ/mol)

**CC(=O)COCC(C)C**

ion formed: atom, deprotonation enthalpy (kJ/mol)
- [CH2-]C(=O)COCC(C)C: C, 1524
- CC(=O)[CH-]OCC(C)C: C, 1525

**CC(=O)COCC(N)=O**

- CC(=O)[CH-]OCC(N)=O: C, 1450
- [CH2-]C(=O)COCC(N)=O: C, 1454
- CC(=O)COCC([NH-])=O: N, 1469
- CC(=O)CO[CH-]C(N)=O: C, 1537